Conformers of O/N=C\[C@@H]1CCOc2c(NCc3nnc[nH]3)nnnc2O1 (calculated, isolated molecules, atoms numbered as in the SMILES, hydrogens last, ±0.004 eV)

| conformer | shape | relative energy (eV) |
| --- | --- | --- |
| 1 | H22-O1-N2-C3 -176°; N2-C3-C4-C5 -77°; C8-C9-N10-C11 -179°; C9-N10-C11-C12 74°; N10-C11-C12-N13 109°; hydrogen bond N16-H···N17 2.20 Å | 0.000 |
| 2 | H22-O1-N2-C3 -177°; N2-C3-C4-C5 -77°; C8-C9-N10-C11 -177°; C9-N10-C11-C12 73°; N10-C11-C12-N13 108°; hydrogen bond N16-H···N17 2.21 Å | 0.035 |
| 3 | H22-O1-N2-C3 -177°; N2-C3-C4-C5 -73°; C8-C9-N10-C11 177°; C9-N10-C11-C12 -73°; N10-C11-C12-N13 -108°; hydrogen bond N16-H···N17 2.20 Å | 0.105 |
| 4 | H22-O1-N2-C3 178°; N2-C3-C4-C5 65°; C8-C9-N10-C11 179°; C9-N10-C11-C12 -73°; N10-C11-C12-N13 -108°; hydrogen bond N16-H···N17 2.20 Å | 0.183 |